**Bonds broken and formed (computed, gas phase, 298.15 K, bond dissociation enthalpies in kJ/mol, machine-learned potential, ±2 kJ/mol)**

CSc1cccnc1CN + Cl (hydrogen chloride) -> CSc1cccnc1CCl + N (ammonia): ΔH -4.9 kJ/mol
  broken: C-N in CSc1cccnc1CN 316.4, Cl-H in Cl (hydrogen chloride) 431.1
  formed: C-Cl in CSc1cccnc1CCl 303.8, N-H in N (ammonia) 448.6

CSc1cccnc1S(C)(=O)=O + C (methane) -> CS(C)(=O)=O (dimethyl sulfone) + CSc1cccnc1 (3-methylthiopyridine): ΔH -5.0 kJ/mol
  broken: S-C in CSc1cccnc1S(C)(=O)=O 303.2, C-H in C (methane) 438.0
  formed: S-C in CS(C)(=O)=O (dimethyl sulfone) 302.3, C-H in CSc1cccnc1 (3-methylthiopyridine) 443.9

CSc1ncccc1C#N + ClCl (chlorine) -> Cl (hydrogen chloride) + N#Cc1cccnc1SCCl: ΔH -105.7 kJ/mol
  broken: H-C in CSc1ncccc1C#N 398.7, Cl-Cl in ClCl (chlorine) 242.0
  formed: H-Cl in Cl (hydrogen chloride) 431.1, C-Cl in N#Cc1cccnc1SCCl 315.3

C[Si](C)(C)c1cccnc1 (3-trimethylsilylpyridine) + Cl (hydrogen chloride) -> C[Si](C)(CCl)c1cccnc1 + [H][H] (hydrogen): ΔH 78.0 kJ/mol
  broken: C-H in C[Si](C)(C)c1cccnc1 (3-trimethylsilylpyridine) 424.2, Cl-H in Cl (hydrogen chloride) 431.1
  formed: C-Cl in C[Si](C)(CCl)c1cccnc1 341.9, H-H in [H][H] (hydrogen) 435.4